**Calculated electron affinities of radicals (gas phase, 298.15 K, ±2 kJ/mol)**

| radical | anion | electron affinity (kJ/mol) |
| --- | --- | --- |
| CO[C]1C(=O)NC1C=O | CO[C-]1C(=O)NC1C=O | 168.2 |
| COc1ccc(CC[CH]C=O)cc1 | COc1ccc(CC[CH-]C=O)cc1 | 186.2 |
| COC1[C](C=O)NC1=O | COC1C(=O)N[C-]1C=O | 192.4 |
| COCOC(=O)[C](O)C(F)(F)F | COCOC(=O)[C-](O)C(F)(F)F | 222.8 |
| COCC(O)C(C)[O] | COCC(O)C(C)[O-] | 244.5 |
| COCC([O])C(C)O | COCC([O-])C(C)O | 250.7 |
| [O]c1cccc(C(=O)OCO)c1 | O=C(OCO)c1cccc([O-])c1 | 261.0 |
| CCc1ccc2c(C([NH])=O)c[nH]c2c1 | CCc1ccc2c(C([NH-])=O)c[nH]c2c1 | 273.8 |
| CCc1ccc2c(c1)[N]C=C2C(N)=O | CCc1ccc2c(C(N)=O)c[n-]c2c1 | 282.6 |
| COC(=O)c1ccc([O])cn1 | COC(=O)c1ccc([O-])cn1 | 296.7 |
| COCOC(=O)C([O])C(F)(F)F | COCOC(=O)C([O-])C(F)(F)F | 318.2 |